Distorted molecules: calculated positions (Å) and forces (eV/Å, ±0.009); atoms in the order of the SMILES, hydrogens last

# NC(=O)[C@@H]1COCO1

Energy above the relaxed shape: 0.994 eV

atom	x (Å)	y (Å)	z (Å)	Fx (eV/Å)	Fy (eV/Å)	Fz (eV/Å)
N1	-1.037	1.539	1.149	-0.087	2.530	0.889
C2	-0.212	0.482	1.403	-1.431	0.967	5.374
O3	0.244	0.314	2.591	-0.360	0.315	-3.869
C4	-0.251	-0.581	0.397	1.954	-0.195	-1.008
C5	1.165	-0.905	-0.106	1.234	2.286	2.774
O6	1.296	-0.111	-1.199	-1.073	1.410	-3.075
C7	-0.028	-0.177	-1.832	2.407	0.068	0.903
O8	-0.884	-0.129	-0.759	-1.807	0.205	-0.490
H9	-1.070	2.371	1.857	0.188	-2.600	-1.854
H10	-1.567	1.644	0.273	0.885	-0.256	0.836
H11	-0.730	-1.448	0.749	-0.690	-0.956	0.829
H12	1.989	-0.538	0.576	-1.128	-0.789	-0.233
H13	1.302	-1.900	-0.311	0.179	-2.620	-0.545
H14	-0.195	0.655	-2.491	0.145	0.392	-0.136
H15	-0.042	-1.108	-2.360	-0.416	-0.759	-0.397

# COC(=O)CC(=N)CN

Energy above the relaxed shape: 3.871 eV

atom	x (Å)	y (Å)	z (Å)	Fx (eV/Å)	Fy (eV/Å)	Fz (eV/Å)
C1	0.057	2.074	-2.483	-1.794	6.331	0.537
O2	-0.266	1.921	-1.084	-2.925	4.783	-2.130
C3	0.141	0.905	-0.539	8.263	-5.353	0.690
O4	1.080	0.261	-1.181	-3.477	0.508	2.661
C5	-0.171	0.801	0.975	1.802	-2.358	-1.544
C6	0.483	-0.453	1.714	-14.071	-0.468	-12.450
N7	1.378	-0.297	2.356	13.700	-0.239	11.053
C8	-0.214	-1.743	1.290	1.795	-3.172	-0.639
N9	-0.789	-1.932	-0.068	-2.523	0.097	2.228
H10	-0.639	3.219	-2.712	1.938	-3.674	0.347
H11	1.077	2.389	-2.741	-0.293	-0.814	0.612
H12	-0.359	1.285	-2.991	-0.552	-1.629	-1.402
H13	0.134	1.676	1.465	0.216	1.311	0.475
H14	-1.186	0.685	0.862	-2.739	-0.094	0.905
H15	1.749	-1.230	2.796	-0.581	2.039	-0.979
H16	-0.986	-1.943	2.016	-0.382	-0.080	0.160
H17	0.587	-2.587	1.408	-1.088	1.365	0.409
H18	-1.393	-2.785	-0.149	1.160	1.358	0.332
H19	-0.177	-1.848	-0.814	1.552	0.089	-1.265

# CC/C=C/C=N\[S@@](C)=O

Energy above the relaxed shape: 1.766 eV

atom	x (Å)	y (Å)	z (Å)	Fx (eV/Å)	Fy (eV/Å)	Fz (eV/Å)
C1	-1.578	2.128	1.392	0.009	0.020	0.021
C2	-0.942	2.705	0.138	-0.005	-0.015	0.000
C3	-0.220	1.714	-0.717	-0.001	0.001	-0.010
C4	-0.116	0.399	-0.475	-0.021	0.012	0.005
C5	0.618	-0.432	-1.420	-0.049	-0.026	0.074
N6	0.830	-1.697	-1.431	0.230	-0.134	0.031
S7	0.175	-2.761	-0.303	-0.513	0.478	0.898
C8	1.631	-3.442	0.286	1.760	-2.350	-7.585
O9	-0.213	-2.150	0.983	-1.313	0.764	0.223
H10	-2.312	1.363	1.146	-0.015	-0.012	-0.008
H11	-0.829	1.674	2.039	-0.005	0.000	0.000
H12	-2.083	2.912	1.956	0.011	-0.017	-0.009
H13	-1.702	3.193	-0.478	0.005	0.001	-0.005
H14	-0.239	3.498	0.406	0.012	0.010	0.001
H15	0.256	2.110	-1.610	-0.002	0.005	-0.010
H16	-0.554	-0.065	0.394	-0.006	-0.022	0.001
H17	1.052	0.107	-2.263	0.007	-0.003	-0.014
H18	1.551	-4.355	0.725	-0.572	-1.988	2.064
H19	2.139	-3.965	-0.922	-1.275	1.262	3.010
H20	2.421	-2.820	0.431	1.743	2.012	1.314

# C=C[C@@H]1C[C@H]1CCO

Energy above the relaxed shape: 8.899 eV

atom	x (Å)	y (Å)	z (Å)	Fx (eV/Å)	Fy (eV/Å)	Fz (eV/Å)
C1	-1.769	-2.617	-1.030	-0.916	-1.509	5.596
C2	-1.686	-1.876	0.227	-0.004	0.115	-4.358
C3	-1.313	-0.258	0.103	3.620	-5.833	0.458
C4	-0.509	0.222	-1.027	-0.521	3.313	2.331
C5	0.338	0.014	0.356	-5.686	1.673	-3.308
C6	0.592	1.221	1.287	22.761	-25.425	2.277
C7	2.147	1.576	0.744	-6.352	2.145	-1.959
O8	1.933	2.336	-0.598	4.287	3.165	5.454
H9	-1.440	-2.248	-1.951	0.048	0.733	-1.158
H10	-2.128	-3.781	-1.016	1.145	3.065	0.083
H11	-1.842	-2.463	1.181	-0.001	1.315	-1.105
H12	-1.765	0.418	0.700	-1.985	1.738	1.667
H13	-0.396	-0.475	-1.777	0.663	-1.029	-1.607
H14	-0.796	1.297	-1.335	0.813	-1.843	0.252
H15	0.898	-0.843	0.180	1.261	-1.216	0.682
H16	0.600	0.625	2.074	-0.129	-0.680	4.842
H17	0.152	1.788	1.053	-19.296	24.554	-8.536
H18	2.272	2.396	1.250	2.309	3.870	3.489
H19	2.790	0.802	0.818	2.150	-2.223	-0.343
H20	1.535	1.665	-0.941	-4.168	-5.928	-4.757

# O=C(O)Cc1ccc(-c2ccco2)s1

Energy above the relaxed shape: 2.483 eV

atom	x (Å)	y (Å)	z (Å)	Fx (eV/Å)	Fy (eV/Å)	Fz (eV/Å)
O1	-0.521	4.090	-1.579	1.419	-0.635	3.428
C2	-0.258	3.772	-0.377	-1.910	1.253	-5.281
O3	0.855	4.190	0.235	-2.934	-2.710	3.297
C4	-1.272	2.938	0.327	3.646	-0.192	3.877
C5	-0.697	1.566	0.593	-1.234	-1.176	-3.284
C6	-0.057	0.949	1.588	0.885	3.729	3.793
C7	0.400	-0.318	1.434	0.135	-3.871	-1.324
C8	0.000	-0.837	0.172	0.678	0.353	0.894
C9	0.205	-2.157	-0.439	3.841	4.966	10.696
C10	-0.095	-2.671	-1.506	-3.233	-4.391	-7.784
C11	0.328	-4.051	-1.382	0.790	-2.027	-3.439
C12	1.085	-4.218	-0.308	-2.501	5.931	0.686
O13	0.997	-2.954	0.475	-1.092	-1.624	-3.360
S14	-0.778	0.374	-0.715	-0.617	0.908	-0.194
H15	1.321	4.616	-0.400	2.419	2.220	-3.135
H16	-2.238	2.973	-0.030	-1.595	0.027	-1.363
H17	-1.278	3.371	1.337	-0.406	0.050	0.078
H18	0.192	1.571	2.493	-0.349	-0.890	-0.762
H19	0.890	-0.953	2.204	-0.393	0.776	-0.798
H20	-0.724	-2.248	-2.318	0.745	-0.426	0.830
H21	0.326	-4.830	-2.206	-0.389	1.140	1.181
H22	1.514	-4.947	0.188	2.096	-3.409	1.966

# C[S@@](=O)[C@@](O)(C#N)Cc1ccccc1

Energy above the relaxed shape: 0.212 eV

atom	x (Å)	y (Å)	z (Å)	Fx (eV/Å)	Fy (eV/Å)	Fz (eV/Å)
C1	-2.766	-0.574	1.848	0.006	0.008	-0.001
S2	-0.980	-0.517	1.717	-0.079	-0.064	-0.101
O3	-0.465	-1.592	2.618	-0.003	-0.228	-0.072
C4	-0.828	-1.419	0.067	-0.158	0.625	-0.822
O5	-1.226	-2.718	0.241	1.225	-1.076	3.636
C6	-1.756	-0.834	-0.900	0.043	0.488	-0.126
N7	-2.479	-0.330	-1.649	-0.021	-0.039	0.004
C8	0.636	-1.316	-0.386	0.030	0.019	0.020
C9	1.125	0.085	-0.633	0.015	-0.029	0.032
C10	1.853	0.754	0.351	0.009	0.008	0.018
C11	2.292	2.057	0.144	-0.010	-0.007	-0.005
C12	2.004	2.705	-1.052	0.014	0.008	0.000
C13	1.284	2.043	-2.041	-0.011	-0.015	-0.003
C14	0.849	0.739	-1.833	-0.001	0.030	-0.018
H15	-2.991	-0.291	2.873	-0.006	-0.003	0.012
H16	-3.105	-1.587	1.643	0.004	0.006	-0.002
H17	-3.201	0.142	1.153	0.007	-0.008	0.000
H18	-0.853	-2.906	1.233	-1.078	0.268	-2.599
H19	1.225	-1.793	0.399	0.019	-0.012	0.004
H20	0.719	-1.932	-1.282	-0.010	0.020	0.023
H21	2.079	0.250	1.282	0.000	0.002	-0.005
H22	2.857	2.561	0.914	0.007	0.009	0.005
H23	2.346	3.717	-1.215	-0.002	0.005	-0.002
H24	1.061	2.541	-2.974	0.005	-0.010	0.008
H25	0.289	0.231	-2.606	-0.002	-0.007	-0.003